## Computed tautomers (gas phase, 298.15 K, ±0.016 eV)

tautomer A: tautomer B; ΔH (A to B) (eV); ΔG (A to B) (eV)
CNC(=O)CP(C)(C)=O: CN=C(O)CP(C)(C)=O; 0.574; 0.596
CNC(=O)CP(C)(C)=O: CNC(O)=CP(C)(C)=O; 0.541; 0.581
CC(O)c1c[nH]cn1: CC(O)c1cnc[nH]1; 0.049; 0.043
CC(O)C(O)C(=O)O: CC(=O)C(O)C(O)O; 0.497; 0.481
CC(O)C(O)C(=O)O: CC(O)=C(O)C(O)O; 1.038; 1.023
CC(O)C(O)C(=O)O: C=C(O)C(O)C(O)O; 1.028; 1.035
CC(O)C(O)C(=O)O: CC(O)C(O)=C(O)O; 1.109; 1.061
NCCNC(=O)CCO: NCCN=C(O)CCO; 0.477; 0.516
NCCNC(=O)CCO: NCCNC(O)=CCO; 1.016; 1.029
CC(C)c1cc[nH]n1: CC(C)c1ccn[nH]1; 0.029; 0.029
O=C(O)C(F)Cl: OC(O)=C(F)Cl; 1.132; 1.130
CC(=O)OC(C)(C)CO: C=C(O)OC(C)(C)CO; 1.195; 1.225
COCC(O)CC(=O)O: COCC(O)C=C(O)O; 0.933; 0.954